Enthalpies of isomers (computed, gas phase, 298.15 K)

**C9H19N3O (±0.01 eV)**

isomer: relative enthalpy (eV)
NC[C@H]1CCN[C@H]2CCOCN[C@@H]12: 0.193
NC[C@H]1CCN[C@@H]2CCOCN[C@H]12: 0.241
NC[C@H]1CCN[C@H]2CCOCN[C@H]12: 0.000
NC[C@H]1CCN[C@@H]2CCOCN[C@@H]12: 0.135

**C9H11ClO (±0.009 eV)**

C#C[C@H](C=C)OC/C=C\CCl: 0.048
C#C[C@H](C=C)OC/C=C/CCl: 0.000

**C4H5F4N (±0.018 eV)**

FC(F)[C@H]1N[C@@H]1C(F)F: 0.699
N=C(CC(F)F)C(F)F: 0.000
FC[C@H]1C[N@]1C(F)(F)F: 0.493
FC(F)[C@H]1C[N@]1C(F)F: 0.675
FC[C@H]1N[C@@H]1C(F)(F)F: 0.493

**C3H5N5O2 (±0.02 eV)**

NNc1[nH]cnc1[N+](=O)[O-]: 2.848
OC/C(=N/O)n1cnnn1: 2.501
O=C(O)CNc1nn[nH]n1: 0.000
CCn1nnnc1[N+](=O)[O-]: 3.753
NCNC(=O)c1nnno1: 1.104
NC(=O)c1[nH]nnc1NO: 1.163
O/N=C/COc1nnn[nH]1: 2.674

**C19H30N3P (±0.014 eV)**

CP(C)c1cc(/C=C\[C@H]2CCC[C@H]3CCCCC[C@@H]3C2)nnn1: 0.104
CP(C)c1cc(/C=C\[C@H]2CCC[C@H]3CCCCC[C@H]3C2)nnn1: 0.048
CP(C)c1cc(/C=C/[C@H]2CCC[C@H]3CCCCC[C@@H]3C2)nnn1: 0.000
CP(C)c1cc(/C=C/[C@H]2CCC[C@H]3CCCCC[C@H]3C2)nnn1: 0.096

**C10H16ClNO5S2 (±0.013 eV)**

CCO/C(=N/O)[C@@]1([C@H](Cl)CO)S[C@@H](C(C)=O)[C@H](O)S1: 0.000
CCO/C(=N/O)[C@]1([C@H](Cl)CO)S[C@@H](O)[C@@H](C(C)=O)S1: 0.032
CCO/C(=N/O)[C@]1([C@H](Cl)CO)S[C@@H](C(C)=O)[C@H](O)S1: 0.061
CCO/C(=N\O)[C@]1([C@@H](Cl)CO)S[C@H](O)[C@H](C(C)=O)S1: 0.056